Conformers, calculated (isolated molecules, atoms numbered as in the SMILES, hydrogens last, from a machine-learned potential, ±0.4 kJ/mol)

CN(C)C(F)(F)[C@@]1(Cl)CCCC[C@]1(O)OC(=O)c1ccsn1

conformer  shape                                                                                                                                                                                                                  energy above the lowest (kJ/mol)
1          C1-N2-C4-F5 171°; N2-C4-C7-Cl8 77°; C12-C13-O14-H37 -61°; C12-C13-O15-C16 76°; C13-O15-C16-O17 0°; C4 on C7 equatorial; Cl8 on C7 axial; O14 on C13 axial; O15 on C13 equatorial; hydrogen bond O14-H···O17 1.94 Å     0.00
2          C1-N2-C4-F5 107°; N2-C4-C7-Cl8 64°; C12-C13-O14-H37 -58°; C12-C13-O15-C16 75°; C13-O15-C16-O17 -1°; C4 on C7 equatorial; Cl8 on C7 axial; O14 on C13 axial; O15 on C13 equatorial; hydrogen bond O14-H···O17 1.99 Å    5.08
3          C1-N2-C4-F5 110°; N2-C4-C7-Cl8 168°; C12-C13-O14-H37 166°; C12-C13-O15-C16 -30°; C13-O15-C16-O17 6°; C4 on C7 equatorial; Cl8 on C7 axial; O14 on C13 axial; O15 on C13 equatorial; hydrogen bond O14-H···N2 1.81 Å    6.46
4          C1-N2-C4-F5 120°; N2-C4-C7-Cl8 -57°; C12-C13-O14-H37 -60°; C12-C13-O15-C16 74°; C13-O15-C16-O17 0°; C4 on C7 equatorial; Cl8 on C7 axial; O14 on C13 axial; O15 on C13 equatorial; hydrogen bond O14-H···O17 1.96 Å    11.82
5          C1-N2-C4-F5 -175°; N2-C4-C7-Cl8 166°; C12-C13-O14-H37 -63°; C12-C13-O15-C16 74°; C13-O15-C16-O17 -1°; C4 on C7 equatorial; Cl8 on C7 axial; O14 on C13 axial; O15 on C13 equatorial; hydrogen bond O14-H···O17 1.95 Å  14.15

CC(C)[C@@H]1C[C@@H]1C(=O)Nc1cccc(OC(F)(F)F)n1

conformer  shape                                                                                            energy above the lowest (kJ/mol)
1          C1-C2-C4-C5 150°; C5-C6-C7-O8 -16°; C6-C7-N9-C10 179°; C7-N9-C10-C11 1°; C13-C14-O15-C16 -178°   0.00
2          C1-C2-C4-C5 -89°; C5-C6-C7-O8 -14°; C6-C7-N9-C10 177°; C7-N9-C10-C11 3°; C13-C14-O15-C16 178°    0.05
3          C1-C2-C4-C5 -88°; C5-C6-C7-O8 -16°; C6-C7-N9-C10 178°; C7-N9-C10-C11 0°; C13-C14-O15-C16 -4°     6.33
4          C1-C2-C4-C5 157°; C5-C6-C7-O8 -160°; C6-C7-N9-C10 -179°; C7-N9-C10-C11 2°; C13-C14-O15-C16 177°  10.90

COCCC(=O)OC(=O)CC#N

conformer  shape                                                                                       energy above the lowest (kJ/mol)
1          C1-O2-C3-C4 176°; O2-C3-C4-C5 -70°; C3-C4-C5-O6 -90°; C4-C5-O7-C8 -167°; C5-O7-C8-O9 -144°  0.00
2          C1-O2-C3-C4 -180°; O2-C3-C4-C5 -179°; C3-C4-C5-O6 0°; C4-C5-O7-C8 165°; C5-O7-C8-O9 139°    0.61
3          C1-O2-C3-C4 179°; O2-C3-C4-C5 -49°; C3-C4-C5-O6 127°; C4-C5-O7-C8 157°; C5-O7-C8-O9 150°    0.93
4          C1-O2-C3-C4 -167°; O2-C3-C4-C5 64°; C3-C4-C5-O6 59°; C4-C5-O7-C8 175°; C5-O7-C8-O9 141°     1.17
5          C1-O2-C3-C4 177°; O2-C3-C4-C5 71°; C3-C4-C5-O6 112°; C4-C5-O7-C8 -41°; C5-O7-C8-O9 -24°     3.27